## Proton affinities (computed, gas phase, 298.15 K, ±2 kJ/mol)

### NC(CCO)C(=O)NCOc1ccccc1

{"ion_formed": "[NH3+]C(CCO)C(=O)NCOc1ccccc1", "atom": "N", "proton_affinity_kj_per_mol": 960.7}
{"ion_formed": "NC(CCO)C(=[OH+])NCOc1ccccc1", "atom": "O", "proton_affinity_kj_per_mol": 930.5}

### NC(CCO)C(=O)NCS

{"ion_formed": "[NH3+]C(CCO)C(=O)NCS", "atom": "N", "proton_affinity_kj_per_mol": 945.2}
{"ion_formed": "NC(CCO)C(=[OH+])NCS", "atom": "O", "proton_affinity_kj_per_mol": 937.8}

### NC(CCl)C(=O)NCC(=O)O

{"ion_formed": "[NH3+]C(CCl)C(=O)NCC(=O)O", "atom": "N", "proton_affinity_kj_per_mol": 915.8}
{"ion_formed": "NC(CCl)C(=[OH+])NCC(=O)O", "atom": "O", "proton_affinity_kj_per_mol": 905.8}

### NC(CO)C(=O)NCCl

{"ion_formed": "[NH3+]C(CO)C(=O)NCCl", "atom": "N", "proton_affinity_kj_per_mol": 913.7}
{"ion_formed": "NC(CO)C(=[OH+])NCCl", "atom": "O", "proton_affinity_kj_per_mol": 903.1}

### NC(CO)C(=O)NCF

{"ion_formed": "[NH3+]C(CO)C(=O)NCF", "atom": "N", "proton_affinity_kj_per_mol": 911.3}
{"ion_formed": "NC(CO)C(=[OH+])NCF", "atom": "O", "proton_affinity_kj_per_mol": 897.7}

### NC(CO)C(=O)NC[N+](=O)[O-]

{"ion_formed": "[NH3+]C(CO)C(=O)NC[N+](=O)[O-]", "atom": "N", "proton_affinity_kj_per_mol": 906.1}
{"ion_formed": "NC(CO)C(=[OH+])NC[N+](=O)[O-]", "atom": "O", "proton_affinity_kj_per_mol": 883.5}